## Conformers, calculated (gas phase, atoms numbered as in the SMILES, hydrogens last, ±0.004 eV)

### C#Cn1cc2c(OC(F)(F)F)nnc(/C(=N/O)NN)c2n1

conformer: shape | relative energy (eV)
1: C5-C6-O7-C8 -180°; C6-O7-C8-F9 62°; N13-C14-C15-N16 -146°; C15-N16-O17-H24 178°; C14-C15-N18-N19 33° | 0.000
2: C5-C6-O7-C8 180°; C6-O7-C8-F9 61°; N13-C14-C15-N16 -171°; C15-N16-O17-H24 176°; C14-C15-N18-N19 -140°; hydrogen bond N18-H···N13 2.13 Å | 0.001
3: C5-C6-O7-C8 179°; C6-O7-C8-F9 -179°; N13-C14-C15-N16 -168°; C15-N16-O17-H24 -15°; C14-C15-N18-N19 -145°; hydrogen bond N18-H···N13 2.08 Å | 0.044
4: C5-C6-O7-C8 179°; C6-O7-C8-F9 62°; N13-C14-C15-N16 -130°; C15-N16-O17-H24 178°; C14-C15-N18-N19 36° | 0.093
5: C5-C6-O7-C8 86°; C6-O7-C8-F9 176°; N13-C14-C15-N16 -147°; C15-N16-O17-H24 179°; C14-C15-N18-N19 34° | 0.113

### C#Cn1ccc(S(=O)(=O)c2cnsn2)n1

1: C5-C6-S7-O8 2°; C6-S7-C10-C11 -112° | 0.000
2: C5-C6-S7-O8 2°; C6-S7-C10-C11 118° | 0.000

### C#Cn1ccnc1CS[C@@H]1COCC[C@@H]2NCSC[C@@H]21

1: N6-C7-C8-S9 102°; C7-C8-S9-C10 -55°; C8-S9-C10-C11 -138°; C14 on C15 axial; C10 on C20 equatorial | 0.000
2: N6-C7-C8-S9 97°; C7-C8-S9-C10 -70°; C8-S9-C10-C11 -86°; C14 on C15 axial; C10 on C20 equatorial | 0.078
3: N6-C7-C8-S9 -61°; C7-C8-S9-C10 -90°; C8-S9-C10-C11 -166°; C14 on C15 axial; C10 on C20 equatorial | 0.124
4: N6-C7-C8-S9 -105°; C7-C8-S9-C10 -125°; C8-S9-C10-C11 -76°; C14 on C15 axial; C10 on C20 equatorial | 0.171
5: N6-C7-C8-S9 76°; C7-C8-S9-C10 58°; C8-S9-C10-C11 -85° | 0.197